Calculated acidities (gas phase, 298.15 K, machine-learned potential, ±2 kJ/mol)

**CC#CC(N)C(=O)NC**

ion formed: atom; deprotonation enthalpy (kJ/mol)
- CC#CC(N)C(=O)[N-]C: N; 1491.0
- CC#C[C-](N)C(=O)NC: C; 1512.7
- CC#CC([NH-])C(=O)NC: N; 1571.8

**C=CN(B(O)O)C(=O)O**

- C=CN(B(O)O)C(=O)[O-]: O; 1363.0
- C=CN(B([O-])O)C(=O)O: O; 1466.6

**CC(C)(C)c1ccc(Cc2ccccc2)[nH]1**

- CC(C)(C)c1ccc(Cc2ccccc2)[n-]1: N; 1472.2